Relaxed molecules: calculated positions (bohr); atoms in the order of the SMILES, hydrogens last

N#Cc1ccc(/C=C/C(=O)C[N+](=O)[O-])cc1:

Bonds of each atom but hydrogen, with their lengths:
N1: C2 2.187
C2: N1 2.187, C3 2.712
C3: C2 2.712, C4 2.643, C16 2.634
C4: C3 2.643, C5 2.614, H17 2.040
C5: C4 2.614, C6 2.647, H18 2.042
C6: C5 2.647, C7 2.758, C15 2.642
C7: C6 2.758, C8 2.537, H19 2.048
C8: C7 2.537, C9 2.787, H20 2.041
C9: C8 2.787, O10 2.289, C11 2.891
O10: C9 2.289
C11: C9 2.891, N12 2.804, H21 2.053, H22 2.048
N12: C11 2.804, O13 2.312, O14 2.308
O13: N12 2.312
O14: N12 2.308
C15: C6 2.642, C16 2.620, H23 2.046
C16: C3 2.634, C15 2.620, H24 2.041

Double bonds: C7=C8, C9=O10, N12=O13
Triple bond: N1#C2
Aromatic bonds: C3:C4, C3:C16, C4:C5, C5:C6, C6:C15, C15:C16

Angles: N1–C2–C3 180°, C2–C3–C4 120°, C2–C3–C16 120°, C4–C3–C16 120°, C3–C4–C5 120°, C4–C5–C6 121°, C5–C6–C7 123°, C5–C6–C15 119°, C7–C6–C15 118°, C6–C7–C8 126°, C7–C8–C9 119°, C8–C9–O10 124°, C8–C9–C11 119°, O10–C9–C11 117°, C9–C11–N12 112°, C11–N12–O13 117°, C11–N12–O14 117°, O13–N12–O14 126°, C6–C15–C16 121°, C3–C16–C15 119°

atom x y z
N1 10.049 2.594 -5.503
C2 8.251 1.846 -4.507
C3 6.025 0.918 -3.267
C4 4.218 2.623 -2.364
C5 2.075 1.728 -1.164
C6 1.694 -0.872 -0.842
C7 -0.528 -1.913 0.418
C8 -2.430 -0.591 1.454
C9 -4.534 -1.957 2.669
O10 -4.640 -4.236 2.852
C11 -6.703 -0.453 3.848
N12 -6.729 2.216 2.989
O13 -5.667 3.777 4.323
O14 -7.716 2.645 0.947
C15 3.517 -2.549 -1.760
C16 5.673 -1.675 -2.965
H17 4.509 4.627 -2.610
H18 0.693 3.065 -0.477
H19 -0.646 -3.955 0.529
H20 -2.464 1.450 1.440
H21 -6.483 -0.439 5.889
H22 -8.478 -1.308 3.288
H23 3.236 -4.561 -1.520
H24 7.076 -2.979 -3.670

C=C/C=C/C=C\C=C/CC:

Bonds of each atom but hydrogen, with their lengths:
C1: C2 2.534, H11 2.039, H12 2.044
C2: C1 2.534, C3 2.734, H13 2.047
C3: C2 2.734, C4 2.550, H14 2.054
C4: C3 2.550, C5 2.726, H15 2.048
C5: C4 2.726, C6 2.556, H16 2.049
C6: C5 2.556, C7 2.740, H17 2.045
C7: C6 2.740, C8 2.541, H18 2.046
C8: C7 2.541, C9 2.828, H19 2.052
C9: C8 2.828, C10 2.890, H20 2.066, H21 2.055
C10: C9 2.890, H22 2.059, H23 2.060, H24 2.057

Double bonds: C1=C2, C3=C4, C5=C6, C7=C8

Angles: C1–C2–C3 124°, C2–C3–C4 124°, C3–C4–C5 123°, C4–C5–C6 127°, C5–C6–C7 126°, C6–C7–C8 126°, C7–C8–C9 127°, C8–C9–C10 111°

atom x y z
C1 -7.651 -6.239 3.500
C2 -5.593 -5.391 2.288
C3 -4.826 -2.767 2.259
C4 -2.759 -1.912 1.035
C5 -2.035 0.716 1.009
C6 -0.001 1.725 -0.165
C7 1.869 0.332 -1.604
C8 3.858 1.348 -2.815
C9 4.585 4.079 -2.922
C10 7.009 4.587 -1.432
H11 -8.162 -8.213 3.476
H12 -8.862 -4.961 4.538
H13 -4.411 -6.711 1.262
H14 -6.004 -1.434 3.285
H15 -1.606 -3.264 0.017
H16 -3.270 1.988 2.036
H17 0.257 3.747 -0.006
H18 1.653 -1.700 -1.699
H19 5.128 0.062 -3.786
H20 4.887 4.608 -4.896
H21 3.069 5.275 -2.219
H22 6.734 4.153 0.562
H23 8.553 3.413 -2.125
H24 7.579 6.557 -1.595

CC(C)(C)/C=C\C(=O)CS:

Bonds of each atom but hydrogen, with their lengths:
C1: C2 2.894, H11 2.062, H12 2.059, H13 2.062
C2: C1 2.894, C3 2.894, C4 2.894, C5 2.862
C3: C2 2.894, H14 2.053, H15 2.062, H16 2.061
C4: C2 2.894, H17 2.051, H18 2.061, H19 2.061
C5: C2 2.862, C6 2.542, H20 2.054
C6: C5 2.542, C7 2.794, H21 2.046
C7: C6 2.794, O8 2.298, C9 2.863
O8: C7 2.298
C9: C7 2.863, S10 3.430, H22 2.059, H23 2.051
S10: C9 3.430, H24 2.528

Double bonds: C5=C6, C7=O8

Angles: C1–C2–C3 109°, C1–C2–C4 108°, C1–C2–C5 108°, C3–C2–C4 110°, C3–C2–C5 110°, C4–C2–C5 111°, C2–C5–C6 132°, C5–C6–C7 129°, C6–C7–O8 125°, C6–C7–C9 115°, O8–C7–C9 119°, C7–C9–S10 110°

atom x y z
C1 -1.503 -1.334 -4.959
C2 -0.820 -1.262 -2.148
C3 -3.219 -1.753 -0.605
C4 1.154 -3.314 -1.632
C5 0.220 1.343 -1.580
C6 1.152 2.384 0.543
C7 1.496 1.249 3.073
O8 0.767 -0.836 3.707
C9 2.829 2.911 4.986
S10 0.723 5.410 6.029
H11 -2.932 0.083 -5.410
H12 -2.254 -3.185 -5.459
H13 0.156 -0.980 -6.131
H14 -2.814 -1.763 1.408
H15 -4.005 -3.587 -1.127
H16 -4.642 -0.315 -0.997
H17 1.674 -3.372 0.351
H18 2.846 -2.993 -2.765
H19 0.376 -5.150 -2.155
H20 0.213 2.614 -3.193
H21 1.766 4.332 0.418
H22 4.442 3.878 4.147
H23 3.444 1.769 6.575
H24 -1.069 3.869 6.926

CC(C)[C@H]1CC[C@@H](Br)CC1:

Bonds of each atom but hydrogen, with their lengths:
C1: C2 2.886, H11 2.060, H12 2.063, H13 2.056
C2: C1 2.886, C3 2.884, C4 2.904, H14 2.072
C3: C2 2.884, H15 2.055, H16 2.060, H17 2.065
C4: C2 2.904, C5 2.893, C10 2.891, H18 2.079
C5: C4 2.893, C6 2.879, H19 2.058, H20 2.068
C6: C5 2.879, C7 2.867, H21 2.072, H22 2.059
C7: C6 2.867, Br8 3.724, C9 2.864, H23 2.053
Br8: C7 3.724
C9: C7 2.864, C10 2.881, H24 2.070, H25 2.059
C10: C4 2.891, C9 2.881, H26 2.067, H27 2.058

Angles: C1–C2–C3 109°, C1–C2–C4 112°, C3–C2–C4 112°, C2–C4–C5 112°, C2–C4–C10 112°, C5–C4–C10 109°, C4–C5–C6 112°, C5–C6–C7 113°, C6–C7–Br8 110°, C6–C7–C9 112°, Br8–C7–C9 110°, C7–C9–C10 113°, C4–C10–C9 112°

atom x y z
C1 -4.246 -2.300 -1.912
C2 -1.644 -2.686 -0.724
C3 -1.851 -4.652 1.376
C4 -0.510 -0.191 0.235
C5 2.095 -0.577 1.432
C6 3.244 1.888 2.377
C7 3.361 3.911 0.349
Br8 5.939 3.018 -2.185
C9 0.822 4.267 -0.928
C10 -0.315 1.790 -1.862
H11 -5.069 -4.113 -2.439
H12 -5.524 -1.400 -0.565
H13 -4.177 -1.133 -3.603
H14 -0.369 -3.423 -2.181
H15 -0.017 -5.221 2.107
H16 -2.798 -6.345 0.683
H17 -2.966 -3.909 2.947
H18 -1.787 0.547 1.700
H19 1.978 -1.888 3.014
H20 3.356 -1.427 0.031
H21 2.059 2.650 3.896
H22 5.117 1.570 3.170
H23 4.066 5.684 1.107
H24 -0.439 5.097 0.489
H25 0.985 5.623 -2.469
H26 0.854 1.033 -3.390
H27 -2.170 2.186 -2.660